Calculated bond dissociation enthalpies of O=C(COC(F)(F)F)Nc1ccccn1 (isolated molecules, 298.15 K, machine-learned potential, ±0.6 kcal/mol)

bond: radicals formed, bond dissociation enthalpy (kcal/mol)
- C-C: O=[C]Nc1ccccn1 + [CH2]OC(F)(F)F, 87.1
- C-N: O=[C]COC(F)(F)F + [NH]c1ccccn1, 91.0
- C-O: [CH2]C(=O)Nc1ccccn1 + [O]C(F)(F)F, 92.9
- C-H: O=C([CH]OC(F)(F)F)Nc1ccccn1 + [H], 93.7
- C-O: [O]CC(=O)Nc1ccccn1 + F[C](F)F, 102.6
- N-H: O=C(COC(F)(F)F)[N]c1ccccn1 + [H], 105.3
- C-H: O=C(COC(F)(F)F)Nc1ccc[c]n1 + [H], 108.3
- C-H: O=C(COC(F)(F)F)Nc1c[c]ccn1 + [H], 112.5
- C-H: O=C(COC(F)(F)F)Nc1[c]cccn1 + [H], 114.3
- C-N: [NH]C(=O)COC(F)(F)F + [c]1ccccn1, 114.4
- C-H: O=C(COC(F)(F)F)Nc1cc[c]cn1 + [H], 114.4
- C-F: O=C(CO[C](F)F)Nc1ccccn1 + [F], 128.1